## Computed reaction energies (gas phase, 298.15 K, machine-learned potential, ±3 kJ/mol)

reaction                                                                                             type                                                            reaction enthalpy (kJ/mol)
OCc1ccc(CO)o1 ⇌ O=Cc1ccc(CO)o1 + [H][H]                                                              reverse of the hydrogenation of the C=O bond                    64.1
O=Cc1oc(CO)cc1Cl + Cl ⇌ O=Cc1ccc(CO)o1 + ClCl                                                        reverse of the chlorination of the aromatic ring                107.1
CC(C)(C)CC(O)CCN ⇌ CC(C)(C)C=CCCN + O                                                                reverse of the addition of water to the C=C bond                47.5
CC(C)(C)C(Br)C(Br)CCN ⇌ CC(C)(C)C=CCCN + BrBr                                                        reverse of the addition of bromine to the C=C bond              109.7
O=C(O)CSC(=O)Cc1ccc(F)cc1Cl + Cl ⇌ O=C(O)CSC(=O)Cc1ccc(F)cc1 + ClCl                                  reverse of the chlorination of the aromatic ring                120.8
O=C(O)CSC(=O)Cc1ccc(F)cc1[N+](=O)[O-] + O ⇌ O=C(O)CSC(=O)Cc1ccc(F)cc1 + O[N+](=O)[O-]                reverse of the nitration of the aromatic ring with nitric acid  112.0
C#Cc1cc([N+](=O)[O-])cc(S(=O)(=O)NCOC(C)=O)c1 + O ⇌ C#Cc1cccc(S(=O)(=O)NCOC(C)=O)c1 + O[N+](=O)[O-]  reverse of the nitration of the aromatic ring with nitric acid  114.1
C#Cc1cccc(S(=O)(=O)NCOC=O)c1 + CC ⇌ C#Cc1cccc(S(=O)(=O)NCOC(C)=O)c1 + C                              reverse of the exchange of groups with methane                  -57.9
NC(Cc1ccccc1)C(=O)OCCCl + Cl ⇌ CCOC(=O)C(N)Cc1ccccc1 + ClCl                                          reverse of the chlorination of a saturated carbon               111.7
CCOC(=O)C(N)Cc1ccc([N+](=O)[O-])cc1 + O ⇌ CCOC(=O)C(N)Cc1ccccc1 + O[N+](=O)[O-]                      reverse of the nitration of the aromatic ring with nitric acid  125.4
CS(=O)(=O)COC1CC=CCC1S(C)(=O)=O ⇌ CS(=O)(=O)C=COCS(C)(=O)=O + C=CC=C                                 reverse of the Diels-Alder reaction with 1,3-butadiene          174.3
CS(=O)(=O)C=COCS(=O)(=O)CCl + Cl ⇌ CS(=O)(=O)C=COCS(C)(=O)=O + ClCl                                  reverse of the chlorination of a saturated carbon               88.2
CC(=O)O + CS(=O)(=O)C1COC(N)C1 ⇌ CC(=O)NC1CC(S(C)(=O)=O)CO1 + O                                      reverse of the hydrolysis of the C(=O)-N bond                   -17.9
CC(=O)NC1CC(S(C)(=O)=O)C(Cl)O1 + Cl ⇌ CC(=O)NC1CC(S(C)(=O)=O)CO1 + ClCl                              reverse of the chlorination of a saturated carbon               133.3